Bond dissociation enthalpy by substituent (computed, isolated molecules, 298.15 K, from a machine-learned potential, ±3 kJ/mol)

substituent	molecule	product	bond dissociation enthalpy (kJ/mol)
vinyl	C=CCNS(=O)(=O)c1cccc(F)c1	C=CC[N]S(=O)(=O)c1cccc(F)c1 + [H]	426.2
acetyl	CC(=O)CNS(=O)(=O)c1cccc(F)c1	CC(=O)C[N]S(=O)(=O)c1cccc(F)c1 + [H]	438.9
carboxy	O=C(O)CNS(=O)(=O)c1cccc(F)c1	O=C(O)C[N]S(=O)(=O)c1cccc(F)c1 + [H]	439.1
fluoro	O=S(=O)(NCF)c1cccc(F)c1	O=S(=O)([N]CF)c1cccc(F)c1 + [H]	441.0
nitro	O=[N+]([O-])CNS(=O)(=O)c1cccc(F)c1	O=[N+]([O-])C[N]S(=O)(=O)c1cccc(F)c1 + [H]	449.4